## Computed interaction energies of O=c1cc[nH]c(=O)[nH]1 and OO, O···H (gas phase, molecules kept rigid in the shapes that they have in contact, zero with the same shapes far apart, from a machine-learned potential, ±0.4 kJ/mol)

{"distance_angstrom": 1.39, "energy_kj_per_mol": -9.3}
{"distance_angstrom": 1.59, "energy_kj_per_mol": -43.9}
{"distance_angstrom": 1.79, "energy_kj_per_mol": -51.2}
{"distance_angstrom": 1.99, "energy_kj_per_mol": -47.4}
{"distance_angstrom": 2.19, "energy_kj_per_mol": -40.0}
{"distance_angstrom": 2.49, "energy_kj_per_mol": -28.6}
{"distance_angstrom": 2.79, "energy_kj_per_mol": -19.8}
{"distance_angstrom": 3.29, "energy_kj_per_mol": -10.6}
{"distance_angstrom": 3.79, "energy_kj_per_mol": -5.9}
{"distance_angstrom": 4.79, "energy_kj_per_mol": -2.2}
{"distance_angstrom": 5.79, "energy_kj_per_mol": -0.9}
{"distance_angstrom": 7.79, "energy_kj_per_mol": -0.4}